**Calculated bond dissociation enthalpy by substituent (isolated molecules, 298.15 K, ±0.5 kcal/mol)**

| substituent | molecule | product | bond dissociation enthalpy (kcal/mol) |
| --- | --- | --- | --- |
| amino | NCC(=O)C1CC1 | N[CH]C(=O)C1CC1 + [H] | 76.7 |
| 4-methoxyphenyl | COc1ccc(CC(=O)C2CC2)cc1 | COc1ccc([CH]C(=O)C2CC2)cc1 + [H] | 82.1 |
| ethynyl | C#CCC(=O)C1CC1 | C#C[CH]C(=O)C1CC1 + [H] | 83.9 |
| isopropenyl | C=C(C)CC(=O)C1CC1 | C=C(C)[CH]C(=O)C1CC1 + [H] | 84.0 |
| methylthio | CSCC(=O)C1CC1 | CS[CH]C(=O)C1CC1 + [H] | 84.4 |
| H | CC(=O)C1CC1 (acetylcyclopropane) | [CH2]C(=O)C1CC1 + [H] | 96.3 |

| substituent | molecule | product | bond dissociation enthalpy (kcal/mol) |
| --- | --- | --- | --- |
| ethynyl | C#CCC(=O)C=O | C#C[CH2] + O=[C]C=O | 70.0 |
| propynyl | CC#CCC(=O)C=O | [CH2]C#CC + O=[C]C=O | 70.3 |
| carboxy | O=CC(=O)CC(=O)O | O=[C]C=O + [CH2]C(=O)O | 77.6 |
| chloro | O=CC(=O)CCl | O=[C]C=O + [CH2]Cl | 77.7 |
| fluoro | O=CC(=O)CF | O=[C]C=O + [CH2]F | 80.2 |
| hydroxy | O=CC(=O)CO | O=[C]C=O + [CH2]O | 80.4 |
| H | CC(=O)C=O | [CH3] + O=[C]C=O | 84.5 |
| 2-oxopropyl | CC(=O)CCC(=O)C=O | [CH2]CC(C)=O + O=[C]C=O | 85.2 |